Calculated heats of reaction (isolated molecules, 298.15 K, machine-learned potential, ±0.04 eV)

reaction: type | reaction enthalpy (eV)
CC(=Cc1ccc(C#N)cc1)C(F)(F)F + hydrogen chloride (Cl) → CC(Cl)(Cc1ccc(C#N)cc1)C(F)(F)F: addition of hydrogen chloride to the C=C bond | -0.548
CC(=Cc1ccc(C#N)cc1)C(F)(F)F + hydrogen ([H][H]) → CC(Cc1ccc(C#N)cc1)C(F)(F)F: hydrogenation of the C=C bond | -1.297
CC(=Cc1ccc(C#N)cc1)C(F)(F)F + bromine (BrBr) → CC(Br)(C(Br)c1ccc(C#N)cc1)C(F)(F)F: addition of bromine to the C=C bond | -0.847
CC(=Cc1ccc(C#N)cc1)C(F)(F)F + hydrogen bromide (Br) → CC(C(Br)c1ccc(C#N)cc1)C(F)(F)F: addition of hydrogen bromide to the C=C bond | -0.587